Bond lengths and angles (calculated, isolated molecules, atoms numbered as in the SMILES, hydrogens last)

O=C([C@H]1Cc2ccccc2C[C@H](C(F)F)C1)[C@]1(B(O)O)CCCS1:

bond: length (Å)
O1=C2: 1.212
C2-C3: 1.520
C3-C4: 1.543
C4-C5: 1.502
C5:C6: 1.393
C6:C7: 1.391
C7:C8: 1.388
C8:C9: 1.390
C9:C10: 1.393
C10-C11: 1.506
C11-C12: 1.536
C12-C13: 1.513
C13-F14: 1.363
C13-F15: 1.360
C12-C16: 1.531
C2-C17: 1.524
C17-B18: 1.594
B18-O19: 1.360
B18-O20: 1.355
C17-C21: 1.536
C21-C22: 1.523
C22-C23: 1.522
C23-S24: 1.827
C16-C3: 1.532
S24-C17: 1.845
C10:C5: 1.400
C3-H25: 1.092
C4-H26: 1.093
C4-H27: 1.089
C6-H28: 1.083
C7-H29: 1.081
C8-H30: 1.081
C9-H31: 1.082
C11-H32: 1.089
C11-H33: 1.094
C12-H34: 1.095
C13-H35: 1.091
C16-H36: 1.094
C16-H37: 1.092
O19-H38: 0.960
O20-H39: 0.965
C21-H40: 1.093
C21-H41: 1.088
C22-H42: 1.089
C22-H43: 1.090
C23-H44: 1.088
C23-H45: 1.087

angle: value (degrees)
O1-C2-C3: 121.0
O1-C2-C17: 122.0
C3-C2-C17: 117.0
C2-C3-C4: 108.0
C2-C3-C16: 108.2
C4-C3-C16: 112.8
C3-C4-C5: 112.5
C4-C5-C6: 119.7
C4-C5-C10: 121.1
C6-C5-C10: 119.2
C5-C6-C7: 121.2
C6-C7-C8: 119.5
C7-C8-C9: 119.6
C8-C9-C10: 121.2

O=C([C@H]1Cc2ccccc2C[C@H](C(F)F)C1)[C@@]1(B(O)O)CCCS1:

bond: length (Å)
O1=C2: 1.219
C2-C3: 1.515
C3-C4: 1.539
C4-C5: 1.503
C5:C6: 1.393
C6:C7: 1.391
C7:C8: 1.388
C8:C9: 1.391
C9:C10: 1.392
C10-C11: 1.507
C11-C12: 1.536
C12-C13: 1.514
C13-F14: 1.362
C13-F15: 1.362
C12-C16: 1.531
C2-C17: 1.525
C17-B18: 1.613
B18-O19: 1.358
B18-O20: 1.349
C17-C21: 1.568
C21-C22: 1.523
C22-C23: 1.519
C23-S24: 1.815
C16-C3: 1.535
S24-C17: 1.839
C10:C5: 1.401
C3-H25: 1.089
C4-H26: 1.091
C4-H27: 1.092
C6-H28: 1.083
C7-H29: 1.081
C8-H30: 1.081
C9-H31: 1.082
C11-H32: 1.089
C11-H33: 1.094
C12-H34: 1.095
C13-H35: 1.091
C16-H36: 1.092
C16-H37: 1.093
O19-H38: 0.962
O20-H39: 0.967
C21-H40: 1.090
C21-H41: 1.094
C22-H42: 1.090
C22-H43: 1.090
C23-H44: 1.090
C23-H45: 1.087

angle: value (degrees)
O1-C2-C3: 119.9
O1-C2-C17: 121.1
C3-C2-C17: 118.8
C2-C3-C4: 110.0
C2-C3-C16: 107.2
C4-C3-C16: 112.6
C3-C4-C5: 111.8
C4-C5-C6: 119.8
C4-C5-C10: 120.9
C6-C5-C10: 119.2
C5-C6-C7: 121.2
C6-C7-C8: 119.5
C7-C8-C9: 119.6
C8-C9-C10: 121.2